# Tautomers, computed (isolated molecules, 298.15 K, from a machine-learned potential, ±0.6 kcal/mol)

tautomer A: tautomer B; ΔH (A to B) (kcal/mol); ΔG (A to B) (kcal/mol)
CS(=O)c1ccnc(O)c1: CS(=O)c1cc[nH]c(=O)c1; 0.7; 0.6
N=C(O)c1cccc(S(=O)(=O)NCO)c1: NC(=O)c1cccc(S(=O)(=O)NCO)c1; -11.8; -12.1